## Calculated bond strengths (isolated molecules, 298.15 K, ±0.4 kcal/mol)

### N=CC=CC(N)=O

| bond | radicals formed | bond dissociation enthalpy (kcal/mol) |
| --- | --- | --- |
| C-C | [CH]=N + [CH]=CC(N)=O | 102.5 |
| C-C | [CH]=CC=N + N[C]=O | 98.9 |
| C-N | N=CC=C[C]=O + [NH2] (amino radical) | 98.3 |
| N-H | [N]=CC=CC(N)=O + [H] (hydrogen atom) | 91.2 |
| C-H | N=[C]C=CC(N)=O + [H] (hydrogen atom) | 92.4 |
| C-H | N=C[C]=CC(N)=O + [H] (hydrogen atom) | 105.5 |
| C-H | N=CC=[C]C(N)=O + [H] (hydrogen atom) | 109.9 |
| N-H | [NH]C(=O)C=CC=N + [H] (hydrogen atom) | 112.4 |

### CSCC[N+](C)(C)[O-]

| bond | radicals formed | bond dissociation enthalpy (kcal/mol) |
| --- | --- | --- |
| C-S | [CH3] (methyl radical) + C[N+](C)([O-])CC[S] | 71.0 |
| C-S | C[S] + [CH2]C[N+](C)(C)[O-] | 72.7 |
| C-C | [CH2]SC + [CH2][N+](C)(C)[O-] | 82.9 |
| C-H | [CH2]SCC[N+](C)(C)[O-] + [H] (hydrogen atom) | 93.5 |
| C-H | CS[CH]C[N+](C)(C)[O-] + [H] (hydrogen atom) | 90.3 |
| C-H | CSC[CH][N+](C)(C)[O-] + [H] (hydrogen atom) | 99.7 |
| C-H | [CH2][N+](C)([O-])CCSC + [H] (hydrogen atom) | 101.9 |

### Cc1ccc(F)[nH]1

| bond | radicals formed | bond dissociation enthalpy (kcal/mol) |
| --- | --- | --- |
| C-C | [CH3] (methyl radical) + Fc1cc[c][nH]1 | 111.6 |
| C-F | Cc1cc[c][nH]1 + [F] (fluorine atom) | 129.0 |
| C-H | [CH2]c1ccc(F)[nH]1 + [H] (hydrogen atom) | 86.6 |
| C-H | Cc1[c]cc(F)[nH]1 + [H] (hydrogen atom) | 119.4 |
| C-H | Cc1c[c]c(F)[nH]1 + [H] (hydrogen atom) | 121.1 |
| N-H | CC1=CC=C(F)[N]1 + [H] (hydrogen atom) | 82.6 |

### NNc1cnoc1

| bond | radicals formed | bond dissociation enthalpy (kcal/mol) |
| --- | --- | --- |
| N-N | [NH2] (amino radical) + [NH]c1cnoc1 | 52.2 |
| C-N | [NH]N + [c]1cnoc1 | 87.6 |
| N-H | [NH]Nc1cnoc1 + [H] (hydrogen atom) | 81.2 |
| N-H | N[N]c1cnoc1 + [H] (hydrogen atom) | 74.2 |
| C-H | NNc1[c]noc1 + [H] (hydrogen atom) | 117.3 |
| C-H | NNc1[c]onc1 + [H] (hydrogen atom) | 117.2 |

### O=Cc1csc(Br)n1

| bond | radicals formed | bond dissociation enthalpy (kcal/mol) |
| --- | --- | --- |
| C-C | [CH]=O (formyl radical) + Brc1n[c]cs1 | 100.4 |
| C-Br | O=Cc1cs[c]n1 + [Br] (bromine atom) | 78.5 |
| C-H | O=[C]c1csc(Br)n1 + [H] (hydrogen atom) | 92.7 |
| C-H | O=Cc1[c]sc(Br)n1 + [H] (hydrogen atom) | 120.0 |

### COc1cc(OC)on1

| bond | radicals formed | bond dissociation enthalpy (kcal/mol) |
| --- | --- | --- |
| C-O | [CH3] (methyl radical) + COc1cc([O])no1 | 68.9 |
| C-O | C[O] (methoxy radical) + COc1c[c]no1 | 107.9 |
| C-O | COc1c[c]on1 + C[O] (methoxy radical) | 109.5 |
| C-O | COc1cc([O])on1 + [CH3] (methyl radical) | 56.1 |
| C-H | [CH2]Oc1cc(OC)on1 + [H] (hydrogen atom) | 99.7 |
| C-H | COc1[c]c(OC)on1 + [H] (hydrogen atom) | 122.7 |
| C-H | [CH2]Oc1cc(OC)no1 + [H] (hydrogen atom) | 99.9 |